**Computed conformers (gas phase, atoms numbered as in the SMILES, hydrogens last, ±0.1 kcal/mol)**

**C[C@@H]1CC[C@@H](C(=O)[C@H]2CCNC2)[C@@H]2CCCNC[C@@H]21**

conformer: shape | energy above the lowest (kcal/mol)
- 1: C4-C5-C6-O7 93°; C5-C6-C8-C9 159°; C1 on C2 equatorial; C6 on C5 equatorial; C14 on C13 equatorial; C18 on C19 axial | 0.00
- 2: C4-C5-C6-O7 119°; C5-C6-C8-C9 116°; C1 on C2 axial; C6 on C5 axial; C14 on C13 axial; C18 on C19 equatorial | 4.96
- 3: C4-C5-C6-O7 97°; C5-C6-C8-C9 153° | 5.56
- 4: C4-C5-C6-O7 110°; C5-C6-C8-C9 150°; C1 on C2 axial; C6 on C5 axial; C14 on C13 axial; C18 on C19 equatorial | 6.47

**C[C@@H]1CC[C@@H](C(=O)[C@H]2CCNC2)[C@H]2CCCNC[C@@H]21**

- 1: C4-C5-C6-O7 96°; C5-C6-C8-C9 154°; C1 on C2 axial; C6 on C5 axial; C14 on C13 equatorial; C18 on C19 equatorial | 0.00
- 2: C4-C5-C6-O7 116°; C5-C6-C8-C9 115°; C1 on C2 axial; C6 on C5 axial; C14 on C13 equatorial; C18 on C19 equatorial | 1.45
- 3: C4-C5-C6-O7 91°; C5-C6-C8-C9 166°; C1 on C2 axial; C6 on C5 axial; C14 on C13 equatorial; C18 on C19 equatorial | 1.58
- 4: C4-C5-C6-O7 52°; C5-C6-C8-C9 80°; C1 on C2 axial; C6 on C5 axial; C14 on C13 equatorial; C18 on C19 equatorial | 1.88
- 5: C4-C5-C6-O7 128°; C5-C6-C8-C9 -177°; C1 on C2 axial; C6 on C5 axial; C14 on C13 equatorial; C18 on C19 equatorial | 2.21

**C[C@@H]1CC[C@H](C(=O)NC(=O)[C@@H]2CC[C@@H]3C[C@@H]32)C1**

- 1: C4-C5-C6-O7 -19°; C5-C6-N8-C9 175°; C6-N8-C9-O10 -178°; N8-C9-C11-C12 -167° | 0.00
- 2: C4-C5-C6-O7 -16°; C5-C6-N8-C9 173°; C6-N8-C9-O10 -178°; N8-C9-C11-C12 -165° | 0.02
- 3: C4-C5-C6-O7 -15°; C5-C6-N8-C9 -6°; C6-N8-C9-O10 2°; N8-C9-C11-C12 -156° | 0.06
- 4: C4-C5-C6-O7 -98°; C5-C6-N8-C9 1°; C6-N8-C9-O10 2°; N8-C9-C11-C12 -161° | 0.98
- 5: C4-C5-C6-O7 134°; C5-C6-N8-C9 -178°; C6-N8-C9-O10 -179°; N8-C9-C11-C12 -167° | 1.06

**C[C@@H]1CC[C@@H](C(=O)NC(=O)c2ccn[nH]2)[C@@H]1C(N)=O**

- 1: C4-C5-C6-O7 13°; C5-C6-N8-C9 -175°; C6-N8-C9-O10 -7°; N8-C9-C11-C12 -2°; C5-C16-C17-N18 -178°; hydrogen bond N8-H···O19 1.95 Å | 0.00
- 2: C4-C5-C6-O7 105°; C5-C6-N8-C9 -3°; C6-N8-C9-O10 4°; N8-C9-C11-C12 1°; C5-C16-C17-N18 166° | 0.93
- 3: C4-C5-C6-O7 104°; C5-C6-N8-C9 -9°; C6-N8-C9-O10 1°; N8-C9-C11-C12 -3°; C5-C16-C17-N18 141° | 1.33
- 4: C4-C5-C6-O7 15°; C5-C6-N8-C9 -3°; C6-N8-C9-O10 -5°; N8-C9-C11-C12 0°; C5-C16-C17-N18 141° | 1.38
- 5: C4-C5-C6-O7 19°; C5-C6-N8-C9 -170°; C6-N8-C9-O10 -19°; N8-C9-C11-C12 169°; C5-C16-C17-N18 -177°; hydrogen bond N8-H···O19 1.95 Å; hydrogen bond N15-H···O19 2.03 Å | 1.80

**C[C@@H]1CC[C@@H](C(=O)NC(=O)c2ccn[nH]2)[C@H]1C(N)=O**

- 1: C4-C5-C6-O7 4°; C5-C6-N8-C9 10°; C6-N8-C9-O10 -1°; N8-C9-C11-C12 5°; C5-C16-C17-N18 -124° | 0.00
- 2: C4-C5-C6-O7 12°; C5-C6-N8-C9 6°; C6-N8-C9-O10 7°; N8-C9-C11-C12 -1°; C5-C16-C17-N18 63° | 1.85
- 3: C4-C5-C6-O7 88°; C5-C6-N8-C9 7°; C6-N8-C9-O10 6°; N8-C9-C11-C12 5°; C5-C16-C17-N18 130° | 2.20
- 4: C4-C5-C6-O7 14°; C5-C6-N8-C9 5°; C6-N8-C9-O10 7°; N8-C9-C11-C12 -2°; C5-C16-C17-N18 65° | 3.85

**C[C@@H]1CC[C@@](C(=O)O)(C(=O)Oc2cc(B(O)O)co2)C1**

- 1: C4-C5-C6-O7 101°; C5-C6-O8-H29 177°; C4-C5-C9-O10 -7°; C5-C9-O11-C12 178°; C9-O11-C12-C13 -6° | 0.00
- 2: C4-C5-C6-O7 -118°; C5-C6-O8-H29 178°; C4-C5-C9-O10 -143°; C5-C9-O11-C12 175°; C9-O11-C12-C13 -4° | 0.41
- 3: C4-C5-C6-O7 -95°; C5-C6-O8-H29 -178°; C4-C5-C9-O10 167°; C5-C9-O11-C12 -178°; C9-O11-C12-C13 8° | 0.81
- 4: C4-C5-C6-O7 -7°; C5-C6-O8-H29 -179°; C4-C5-C9-O10 -57°; C5-C9-O11-C12 178°; C9-O11-C12-C13 4° | 1.88